## Calculated conformers of CC[C@H]1C[C@@H](CO)CCC1=O (gas phase, atoms numbered as in the SMILES, hydrogens last, ±0.4 kJ/mol)

conformer,shape,energy above the lowest (kJ/mol)
1,C1-C2-C3-C4 165°; C4-C5-C6-O7 -176°; C5-C6-O7-H23 -180°,0.0
2,C1-C2-C3-C4 166°; C4-C5-C6-O7 -62°; C5-C6-O7-H23 179°,0.1
3,C1-C2-C3-C4 165°; C4-C5-C6-O7 -178°; C5-C6-O7-H23 68°,1.4
4,C1-C2-C3-C4 165°; C4-C5-C6-O7 -60°; C5-C6-O7-H23 -68°,1.5
5,C1-C2-C3-C4 63°; C4-C5-C6-O7 -178°; C5-C6-O7-H23 68°,2.8